# Calculated bonds broken and formed (isolated molecules, 298.15 K, bond dissociation enthalpies in kcal/mol, machine-learned potential, ±0.5 kcal/mol)

CSCC#CCC(C)=O + [H][H] -> CC=O + CC#CCSC
Broken: C-C in CSCC#CCC(C)=O 71.5, H-H in [H][H] 104.1
Formed: C-H in CC=O 89.1, C-H in CC#CCSC 90.7
ΔH = 175.6 - 179.8 = -4.2 kcal/mol